**Computed geometry (isolated molecules, Å, at the energy minimum)**

39
C10H15B2N3O8S
B -0.77 -0.37 2.97
H -0.52 1.52 2.93
O -0.77 -1.51 3.68
N -3.28 -3.18 -0.03
C -2.36 -3.63 0.80
C -0.75 0.64 0.66
C 1.99 1.14 -0.45
C 3.57 -0.71 0.18
C 0.69 1.46 -1.19
H 2.78 1.80 -0.79
H -0.50 -1.76 -0.97
H 4.43 -0.09 -0.04
C -0.44 0.45 -0.82
H 1.86 1.32 0.62
H 3.84 -1.75 -0.01
O -0.62 1.76 1.13
N -1.13 -0.41 1.49
H 0.46 -0.94 -2.20
N -1.50 -2.76 1.40
H 0.76 4.59 -0.55
H -1.21 -0.29 -3.25
O -0.44 0.79 3.55
C 2.40 -0.31 -0.67
C -1.79 -1.54 1.00
H 0.87 1.32 -2.26
O -2.87 1.35 -1.14
O -1.94 0.24 -2.93
H -2.28 -4.69 0.99
H -0.89 -2.29 3.13
O 1.15 3.71 -0.53
H 2.64 -0.45 -1.74
C 0.18 -0.93 -1.13
C 0.23 2.89 -1.08
S -3.14 -1.53 -0.06
H -2.65 1.96 -0.44
B -1.79 0.73 -1.67
H 3.32 -0.61 1.24
O -0.82 3.29 -1.51
O 1.32 -1.19 -0.35

Structure: C[C@@H]1C[C@H](C(=O)O)[C@](B(O)O)(C(=O)N(B(O)O)c2ncns2)CO1

31
C9H14FN3O4
O 2.67 -1.05 -0.44
C -0.08 -0.96 1.95
H -1.06 -1.31 -1.54
C -1.24 -0.51 -2.25
C -0.07 0.45 -2.32
H 0.19 1.68 0.76
H 2.91 -1.71 -1.10
C 1.43 -1.35 -0.02
N 0.43 1.01 -1.14
H -2.15 0.02 -1.98
C 0.90 -0.34 0.96
H 0.21 -1.96 2.25
C 1.50 1.89 -1.29
O 0.83 -2.32 -0.42
H 1.77 2.14 -2.31
F -1.40 -1.07 -3.50
H -1.47 -1.79 0.55
O 3.09 3.25 -0.68
H 3.49 3.51 0.16
H -0.14 -0.33 2.84
C -2.63 -0.91 2.11
H -1.91 1.03 0.79
H -2.67 -1.82 2.70
N -1.35 0.30 0.38
H 1.75 0.15 1.43
H -2.59 -0.06 2.79
C -1.41 -0.92 1.21
N 2.09 2.36 -0.26
O 0.42 0.74 -3.39
H -3.55 -0.85 1.53
C 0.02 0.73 0.25

Structure: C[C@@H]1C[C@@H](C(=O)O)[C@@H](N(/C=N/O)C(=O)CF)N1

31
C9H14FN3O4
O 2.54 -1.17 1.42
O 0.64 -2.38 -1.48
F 0.51 -3.49 1.83
H -3.66 2.10 -0.60
C 1.69 0.88 -1.04
H -0.46 -0.43 2.26
C -1.71 1.80 0.30
C -0.64 -0.21 -0.49
C -2.63 2.44 -0.74
H 0.72 -4.36 0.03
N -1.74 0.33 0.27
H -0.16 1.29 -1.93
H 1.47 -0.81 -1.95
O 2.45 1.67 -0.55
N 1.52 -0.72 2.26
H -0.95 -0.80 -1.34
H -2.62 3.52 -0.64
O 2.15 -0.12 -1.81
C -0.24 2.11 0.06
H 0.34 2.00 0.98
H -0.07 3.11 -0.32
H -2.32 2.18 -1.75
H 3.34 -0.88 1.88
H -2.02 2.14 1.29
H 2.13 -3.46 0.65
N 0.13 -1.16 0.36
C 0.18 1.03 -0.93
C 0.38 -0.78 1.69
C 1.05 -3.47 0.57
H -2.63 -0.05 -0.02
C 0.61 -2.28 -0.25

Structure: C[C@@H]1C[C@@H](C(=O)O)[C@@H](N(/C=N\O)C(=O)CF)N1

31
C9H14FN3O4
C 1.70 0.34 -1.08
O -3.90 -0.33 0.39
N -1.64 -0.37 0.11
C -2.92 1.74 -0.19
N 0.27 0.11 -1.28
H 1.84 1.79 3.47
H -0.05 -4.22 0.33
C 0.85 1.25 1.99
C -0.39 0.38 -0.01
H 0.35 -0.77 1.70
C 2.52 -0.27 -2.19
H -2.64 -2.21 0.12
O -0.91 -3.81 0.27
N -0.58 -2.44 0.27
H 2.31 -1.34 -2.26
O 1.80 1.01 2.91
F -2.25 2.03 -1.37
H 1.96 -1.39 0.17
H 2.84 0.03 0.77
H -3.97 1.99 -0.31
H -0.12 0.69 -2.01
C 0.66 0.07 1.07
H 2.28 0.19 -3.15
H 1.94 1.41 -1.00
H -2.48 2.34 0.61
C -1.66 -1.76 0.17
C 1.93 -0.30 0.29
O 0.23 2.28 1.96
H -0.66 1.43 0.10
C -2.87 0.25 0.13
H 3.59 -0.13 -2.01

Structure: C[C@@H]1C[C@@H](C(=O)O)[C@H](N(/C=N/O)C(=O)CF)N1